Calculated deprotonation enthalpy by substituent (gas phase, 298.15 K, machine-learned potential, ±0.03 eV):

substituent: molecule; product; deprotonation enthalpy (eV)
- nitro: O=C(NC(Cl)[N+](=O)[O-])c1ccccc1; O=C(N[C-](Cl)[N+](=O)[O-])c1ccccc1; 14.735
- formyl: O=CC(Cl)NC(=O)c1ccccc1; O=C[C-](Cl)NC(=O)c1ccccc1; 15.033
- methylsulfonyl: CS(=O)(=O)C(Cl)NC(=O)c1ccccc1; CS(=O)(=O)[C-](Cl)NC(=O)c1ccccc1; 15.194
- acetyl: CC(=O)C(Cl)NC(=O)c1ccccc1; CC(=O)[C-](Cl)NC(=O)c1ccccc1; 15.252
- methoxycarbonyl: COC(=O)C(Cl)NC(=O)c1ccccc1; COC(=O)[C-](Cl)NC(=O)c1ccccc1; 15.308

- trifluoromethyl: FC(F)(F)c1ccc2c(C(F)(F)F)c[nH]c2c1; FC(F)(F)c1ccc2c(C(F)(F)F)c[n-]c2c1; 14.240
- carbamoyl: NC(=O)c1ccc2c(C(F)(F)F)c[nH]c2c1; NC(=O)c1ccc2c(C(F)(F)F)c[n-]c2c1; 14.339
- acetoxy: CC(=O)Oc1ccc2c(C(F)(F)F)c[nH]c2c1; CC(=O)Oc1ccc2c(C(F)(F)F)c[n-]c2c1; 14.414
- acetamido: CC(=O)Nc1ccc2c(C(F)(F)F)c[nH]c2c1; CC(=O)Nc1ccc2c(C(F)(F)F)c[n-]c2c1; 14.419
- fluoro: Fc1ccc2c(C(F)(F)F)c[nH]c2c1; Fc1ccc2c(C(F)(F)F)c[n-]c2c1; 14.470

- carbamoyl: Cc1cc(C(N)=O)[nH]n1; Cc1cc(C(N)=O)[n-]n1; 14.824
- 2-oxopropyl: CC(=O)Cc1cc(C)n[nH]1; CC(=O)Cc1cc(C)n[n-]1; 15.071
- mercapto: Cc1cc(S)[nH]n1; Cc1cc(S)[n-]n1; 15.108
- methylthio: CSc1cc(C)n[nH]1; CSc1cc(C)n[n-]1; 15.189
- aminomethyl: Cc1cc(CN)[nH]n1; Cc1cc(CN)[n-]n1; 15.314